## Conformers, calculated (gas phase, atoms numbered as in the SMILES, hydrogens last, ±0.004 eV)

### O=NOCC(=O)OCC(=O)O

| conformer | shape | ΔE (eV) |
| --- | --- | --- |
| 1 | O1-N2-O3-C4 -176°; N2-O3-C4-C5 83°; O3-C4-C5-O6 -18°; C4-C5-O7-C8 171°; C5-O7-C8-C9 -73° | 0.000 |
| 2 | O1-N2-O3-C4 176°; N2-O3-C4-C5 -76°; O3-C4-C5-O6 2°; C4-C5-O7-C8 175°; C5-O7-C8-C9 -75° | 0.008 |
| 3 | O1-N2-O3-C4 -177°; N2-O3-C4-C5 82°; O3-C4-C5-O6 179°; C4-C5-O7-C8 177°; C5-O7-C8-C9 -74° | 0.040 |
| 4 | O1-N2-O3-C4 175°; N2-O3-C4-C5 -80°; O3-C4-C5-O6 13°; C4-C5-O7-C8 -175°; C5-O7-C8-C9 69° | 0.045 |
| 5 | O1-N2-O3-C4 -176°; N2-O3-C4-C5 94°; O3-C4-C5-O6 159°; C4-C5-O7-C8 -176°; C5-O7-C8-C9 71° | 0.070 |

### COC(=O)Cc1nnc(N)cc1Cl

| conformer | shape | ΔE (eV) |
| --- | --- | --- |
| 1 | C1-O2-C3-O4 -1°; O2-C3-C5-C6 174°; C3-C5-C6-N7 109°; N8-C9-N10-H19 -152° | 0.000 |
| 2 | C1-O2-C3-O4 -1°; O2-C3-C5-C6 178°; C3-C5-C6-N7 108°; N8-C9-N10-H19 152° | 0.006 |
| 3 | C1-O2-C3-O4 1°; O2-C3-C5-C6 26°; C3-C5-C6-N7 -115°; N8-C9-N10-H19 16° | 0.024 |
| 4 | C1-O2-C3-O4 -1°; O2-C3-C5-C6 -25°; C3-C5-C6-N7 116°; N8-C9-N10-H19 16° | 0.024 |

### CN[C@H]1CC[C@](C(=O)OC)(C(F)(F)F)C1

| conformer | shape | ΔE (eV) |
| --- | --- | --- |
| 1 | C1-N2-C3-C4 177°; C5-C6-C7-O8 148°; C6-C7-O9-C10 -179°; C5-C6-C11-F12 -55° | 0.000 |
| 2 | C1-N2-C3-C4 80°; C5-C6-C7-O8 142°; C6-C7-O9-C10 -179°; C5-C6-C11-F12 -175° | 0.018 |
| 3 | C1-N2-C3-C4 176°; C5-C6-C7-O8 36°; C6-C7-O9-C10 -177°; C5-C6-C11-F12 -168°; hydrogen bond N2-H···O8 2.28 Å | 0.074 |
| 4 | C1-N2-C3-C4 174°; C5-C6-C7-O8 -18°; C6-C7-O9-C10 179°; C5-C6-C11-F12 180° | 0.106 |
| 5 | C1-N2-C3-C4 72°; C5-C6-C7-O8 -19°; C6-C7-O9-C10 178°; C5-C6-C11-F12 180° | 0.110 |

### CN[C@H]1CC[C@@](C(=O)OC)(C(F)(F)F)C1

| conformer | shape | ΔE (eV) |
| --- | --- | --- |
| 1 | C1-N2-C3-C4 174°; C5-C6-C7-O8 -103°; C6-C7-O9-C10 -179°; C5-C6-C11-F12 -49° | 0.000 |
| 2 | C1-N2-C3-C4 174°; C5-C6-C7-O8 -124°; C6-C7-O9-C10 179°; C5-C6-C11-F12 -57° | 0.000 |
| 3 | C1-N2-C3-C4 175°; C5-C6-C7-O8 -133°; C6-C7-O9-C10 179°; C5-C6-C11-F12 56° | 0.005 |
| 4 | C1-N2-C3-C4 171°; C5-C6-C7-O8 21°; C6-C7-O9-C10 -179°; C5-C6-C11-F12 177° | 0.014 |
| 5 | C1-N2-C3-C4 69°; C5-C6-C7-O8 23°; C6-C7-O9-C10 -178°; C5-C6-C11-F12 177° | 0.018 |

### CN(/C=C/CCl)CCc1ccccc1

| conformer | shape | ΔE (eV) |
| --- | --- | --- |
| 1 | C1-N2-C3-C4 -4°; C3-C4-C5-Cl6 -106°; C1-N2-C7-C8 -89°; N2-C7-C8-C9 56°; C7-C8-C9-C10 -100° | 0.000 |
| 2 | C1-N2-C3-C4 -2°; C3-C4-C5-Cl6 107°; C1-N2-C7-C8 -88°; N2-C7-C8-C9 58°; C7-C8-C9-C10 -101° | 0.021 |
| 3 | C1-N2-C3-C4 172°; C3-C4-C5-Cl6 105°; C1-N2-C7-C8 -96°; N2-C7-C8-C9 53°; C7-C8-C9-C10 -96° | 0.027 |
| 4 | C1-N2-C3-C4 -7°; C3-C4-C5-Cl6 107°; C1-N2-C7-C8 -69°; N2-C7-C8-C9 -179°; C7-C8-C9-C10 -89° | 0.029 |
| 5 | C1-N2-C3-C4 -8°; C3-C4-C5-Cl6 -110°; C1-N2-C7-C8 -68°; N2-C7-C8-C9 180°; C7-C8-C9-C10 -91° | 0.029 |

### C#CC[C@H](O)CC(=O)OC

| conformer | shape | ΔE (eV) |
| --- | --- | --- |
| 1 | C2-C3-C4-O5 -176°; C3-C4-O5-H15 179°; C3-C4-C6-C7 180°; C4-C6-C7-O8 -13°; C6-C7-O9-C10 178°; hydrogen bond O5-H···O8 2.06 Å | 0.000 |
| 2 | C2-C3-C4-O5 -176°; C3-C4-O5-H15 -71°; C3-C4-C6-C7 64°; C4-C6-C7-O8 21°; C6-C7-O9-C10 -178°; hydrogen bond O5-H···O8 2.04 Å | 0.026 |
| 3 | C2-C3-C4-O5 -57°; C3-C4-O5-H15 53°; C3-C4-C6-C7 -69°; C4-C6-C7-O8 -3°; C6-C7-O9-C10 179° | 0.084 |
| 4 | C2-C3-C4-O5 -67°; C3-C4-O5-H15 177°; C3-C4-C6-C7 -180°; C4-C6-C7-O8 -14°; C6-C7-O9-C10 178°; hydrogen bond O5-H···O8 2.07 Å | 0.085 |
| 5 | C2-C3-C4-O5 68°; C3-C4-O5-H15 -89°; C3-C4-C6-C7 74°; C4-C6-C7-O8 47°; C6-C7-O9-C10 180°; hydrogen bond O5-H···O8 1.94 Å | 0.106 |